Effects of one substituent, computed (isolated molecules, 298.15 K, from a machine-learned potential, ±2 kJ/mol):

**Bond dissociation enthalpy**

substituent	molecule	product	bond dissociation enthalpy (kJ/mol)
aminomethyl	NCC(=O)CCC(=O)Cl	[CH2]C(=O)CN + [CH2]C(=O)Cl	340.2
isopropenyl	C=C(C)C(=O)CCC(=O)Cl	[CH2]C(=O)C(=C)C + [CH2]C(=O)Cl	340.9
formyl	O=CC(=O)CCC(=O)Cl	[CH2]C(=O)C=O + [CH2]C(=O)Cl	330.7
methyl	CC(=O)CCC(=O)Cl	[CH2]C(C)=O + [CH2]C(=O)Cl	340.2
hydroxy	O=C(O)CCC(=O)Cl	[CH2]C(=O)O + [CH2]C(=O)Cl	345.1
H	O=CCCC(=O)Cl	[CH2]C=O + [CH2]C(=O)Cl	331.8
oxiranyl	O=C(Cl)CCC(=O)C1CO1	[CH2]C(=O)Cl + [CH2]C(=O)C1CO1	339.4

**Deprotonation enthalpy**

substituent	molecule	product	deprotonation enthalpy (kJ/mol)
4-methoxyphenyl	CCC(=O)Cc1ccc(OC)cc1	CCC(=O)[CH-]c1ccc(OC)cc1	1472.2
amino	CCC(=O)CN	CCC(=O)[CH-]N	1528.0
phenyl	CCC(=O)Cc1ccccc1	CCC(=O)[CH-]c1ccccc1	1464.3
carbamoyl	CCC(=O)CC(N)=O	CCC(=O)[CH-]C(N)=O	1426.9
mercapto	CCC(=O)CS	CCC(=O)[CH-]S	1488.9
fluoromethyl	CCC(=O)CCF	CCC(=O)[CH-]CF	1493.3
methoxy	CCC(=O)COC	CCC(=O)[CH-]OC	1527.6
hydroxy	CCC(=O)CO	CCC(=O)[CH-]O	1515.8